## Reaction energies (computed, gas phase, 298.15 K, ±0.9 kcal/mol)

reaction	heat of reaction (kcal/mol)
CC(C)(C)c1cccc2cc(C(=O)O)[nH]c12 + chlorine, ClCl -> CC(C)(CCl)c1cccc2cc(C(=O)O)[nH]c12 + hydrogen chloride, Cl	-27.8
C=CC(F)(B(O)O)C(C)(CF)c1ncnc(C=NO)n1 + chlorine, ClCl -> C=CC(F)(B(O)O)C(C)(c1ncnc(C=NO)n1)C(F)Cl + hydrogen chloride, Cl	-24.4
N#Cc1ccc2nc(C(F)(F)F)[nH]c2c1 + methane, C -> hydrogen cyanide, C#N + Cc1ccc2nc(C(F)(F)F)[nH]c2c1	8.4
O=CCC=Cc1cccc(CO)c1 + hydrogen bromide, Br -> O=CCC(Br)Cc1cccc(CO)c1	-15.2